# Computed geometry (gas phase, Å, at the energy minimum)

## O=C(CF)[C@H]1C[C@H](F)Cc2ccccc21, C12H12F2O

Rotational constants (GHz): 0.674, 0.616, 0.358

27
O=C(CF)[C@H]1C[C@H](F)Cc2ccccc21 C12H12F2O
C -1.2376 0.8550 1.8660
C 3.0895 -0.7515 0.1465
H -1.6868 -0.1290 1.9807
C 0.4799 0.1378 -0.3331
H 4.0944 -1.0977 0.3418
H -2.6748 -1.7855 -2.4475
C 0.2507 0.8178 2.1088
C 2.3135 -0.2510 1.1801
C -1.7948 -0.6782 -0.8570
C -0.9534 0.5698 -0.6173
H -0.9778 -2.2096 -2.1100
C 2.5682 -0.7949 -1.1425
H -2.6282 1.5016 0.3791
H 0.4701 0.2825 3.0322
H 0.8760 -0.3725 -2.3800
H -1.1267 2.4289 0.4460
H 2.7186 -0.2017 2.1828
C -1.5488 1.4235 0.5006
C 1.2748 -0.3518 -1.3751
H 0.5861 1.8495 2.2480
F -1.2773 -0.5475 -3.2093
O -2.5271 -1.1564 -0.0218
H -0.9543 1.1351 -1.5502
H 3.1656 -1.1677 -1.9621
C 1.0111 0.2037 0.9594
F -1.8174 1.6814 2.8289
C -1.6936 -1.3915 -2.1950

## O=C(CF)[C@H]1C[C@@H](F)Cc2ccccc21, C12H12F2O

Rotational constants (GHz): 0.667, 0.630, 0.401

27
O=C(CF)[C@H]1C[C@@H](F)Cc2ccccc21 C12H12F2O
O -0.6292 3.2826 0.8051
H 1.2995 -1.8633 1.0920
C 1.5014 -1.5077 0.0781
C 0.4615 1.2796 0.0694
H 2.0133 -2.3080 -0.4554
F -0.9336 0.0793 2.2187
C -1.7177 -1.8710 -1.9065
H -0.1263 -3.1666 -1.2896
H 2.7341 0.0202 -0.8090
C 2.3954 -0.2958 0.1808
C -1.2753 1.4043 2.0388
C -0.2862 0.1425 -0.6027
H -2.2655 -2.6558 -2.4079
F 3.5335 -0.6312 0.9077
C 0.2083 -1.1632 -0.6153
H -3.1380 -0.3312 -2.3927
C -1.4890 0.4278 -1.2532
H -2.3303 1.4571 1.7723
H 0.7947 1.9756 -0.7032
H 1.3811 0.4691 1.8719
H 2.3570 1.6740 1.0273
H -1.8610 1.4458 -1.2593
C -0.4727 2.0912 0.9437
C 1.6816 0.8310 0.8883
C -0.5154 -2.1567 -1.2756
H -1.1133 1.9391 2.9731
C -2.2078 -0.5689 -1.8969

## O=C(CF)Nc1ccc(C(=O)O)c2c1CC[C@H](O)C2, C13H14FNO4

Rotational constants (GHz): 0.519, 0.241, 0.167

33
O=C(CF)Nc1ccc(C(=O)O)c2c1CC[C@H](O)C2 C13H14FNO4
H 0.9585 1.5909 2.4327
C -0.8051 -0.1483 1.5182
C -1.0901 -4.7045 0.2249
H -0.3334 -5.4780 0.3324
H 0.6371 -2.0160 -2.4953
C 1.3748 2.5307 -2.1922
H -0.1572 -0.7303 2.1836
H 1.2065 3.0034 0.4480
H 0.4984 3.9146 2.5985
C 1.0112 0.0950 -2.3714
C 0.9141 1.2515 -1.6020
H -1.3681 1.0475 3.2235
O 1.1307 3.6392 -1.7798
H -1.9753 1.6616 1.6880
C -0.1420 -0.0239 0.1630
F -1.4208 -4.2305 1.4861
O -0.2188 -3.9008 -1.8104
O 2.1185 2.3505 -3.3081
H -1.9826 -5.1223 -0.2344
C 0.5569 -1.1235 -1.8998
H -1.7349 -0.7135 1.4154
C 0.0713 2.1004 2.0334
H -0.5190 3.0811 0.2388
C -0.5434 -3.6129 -0.6768
H 2.3262 3.2395 -3.6203
O -0.1905 3.2735 2.7869
H -0.8000 -2.3703 0.8634
C 0.3498 1.1975 -0.3102
H 1.4496 0.1518 -3.3551
C 0.2907 2.4266 0.5692
C -1.1190 1.1880 2.1726
N -0.4779 -2.3886 -0.0890
C -0.0162 -1.1798 -0.6337

## O=C(CF)Nc1cnc[nH]1, C5H6FN3O

Rotational constants (GHz): 3.588, 0.756, 0.627

16
O=C(CF)Nc1cnc[nH]1 C5H6FN3O
H 2.0150 -1.6396 -1.4378
N -0.9429 -1.4177 -0.1274
N 0.3009 -2.9153 -1.1868
H 1.4283 0.8767 -0.2798
F 1.4852 2.8705 0.4369
C 0.1941 2.7009 0.9075
O -1.4560 1.0047 0.9738
C -0.3291 1.3125 0.6154
H -1.6956 -0.9529 0.3551
H -0.4532 3.4298 0.4257
C 0.2511 -0.8159 -0.4062
H -1.6689 -3.3855 -0.5379
H 0.1895 2.8587 1.9835
C 1.0137 -1.7445 -1.0596
C -0.8577 -2.6846 -0.6209
N 0.5256 0.5022 -0.0416

## O=C(CF)Nc1nccc(COc2ncc(B(O)O)nn2)n1, C10H10BFN6O4

Rotational constants (GHz): 0.807, 0.084, 0.076

32
O=C(CF)Nc1nccc(COc2ncc(B(O)O)nn2)n1 C10H10BFN6O4
O -0.5974 1.8772 -6.5386
C -2.7785 1.7117 -3.3834
N -0.2101 -0.8970 4.0615
C -1.3135 -0.4151 3.4992
C 4.1554 -2.4443 4.3623
O 3.4934 -1.8905 2.1725
H -2.2955 0.3006 1.7080
F 3.6506 -2.4124 5.6526
H 0.6565 0.7692 -0.2146
C -0.2399 -0.2812 1.4097
C 0.8336 -1.0467 3.2366
H 0.1495 -0.8680 -0.6046
O -2.8594 2.5258 -6.2947
N 1.9608 -1.5536 3.8715
O -1.3876 0.5262 -0.4969
C -1.6884 1.6123 -4.2654
N -0.4071 0.7611 -2.5487
C -1.3938 -0.0871 2.1516
C -1.4796 0.8869 -1.7737
H 4.4075 -3.4724 4.1135
H -2.7776 2.7489 -7.2244
N 0.8861 -0.7611 1.9455
H -2.1653 -0.2875 4.1543
H 5.0485 -1.8256 4.3215
H -3.7309 2.0948 -3.7266
C -0.1261 0.0292 -0.0517
B -1.7081 2.0243 -5.7810
H 0.1200 1.5102 -6.0103
N -0.5269 1.1352 -3.8204
C 3.1649 -1.9272 3.3325
N -2.6887 1.3481 -2.1210
H 1.8476 -1.6919 4.8632

## O=C(CF)Nc1nnc(C[C@H]2C[C@H]2C(=O)O)[nH]1, C9H11FN4O3

Rotational constants (GHz): 1.358, 0.185, 0.176

28
O=C(CF)Nc1nnc(C[C@H]2C[C@H]2C(=O)O)[nH]1 C9H11FN4O3
H 3.2789 -1.9585 0.6749
C -1.6881 0.5557 -0.2649
O -1.7482 4.1457 0.2106
N 0.7589 0.6406 -0.7499
H 2.6832 -4.9914 1.8237
C -3.0150 2.2996 -1.7009
C -1.0610 3.4799 -0.5182
O 0.6898 -3.2113 1.9869
H 0.5933 2.5673 -0.7704
C 1.8550 -3.0387 1.6726
H -3.5699 2.3375 -2.6248
C -0.2760 0.0781 -0.1790
H -0.3868 -1.6802 1.0828
N 0.1310 -1.0156 0.5282
H -1.9013 1.2203 0.5768
H -3.5702 2.5616 -0.8118
F 4.1707 -3.6349 1.6892
N 1.8899 -0.0863 -0.4162
C 2.9231 -3.9871 2.1652
C -1.5842 2.7331 -1.7099
H -1.7226 0.6710 -2.4435
O 0.2587 3.3667 -0.3172
N 2.2962 -2.0278 0.8858
H -1.1252 3.0235 -2.6444
C 1.4728 -1.0586 0.3408
H 2.9386 -3.9623 3.2526
C -1.9305 1.2709 -1.5681
H -2.3611 -0.2987 -0.1709